# Reaction energies, calculated (isolated molecules, 298.15 K, ±0.02 to 0.05 eV)

reaction: ΔH (eV) | Gibbs energy of reaction (eV) | log10 K
- NCCNC(=O)c1cccc(Br)c1 + nitric acid, O[N+](=O)[O-] -> NCCNC(=O)c1ccc([N+](=O)[O-])c(Br)c1 + water, O: -0.992 | -0.925 | 15.6
- NCCNC(=O)c1cccc(Br)c1 + chlorine, ClCl -> NCCNC(=O)c1cc(Br)ccc1Cl + hydrogen chloride, Cl: -1.124 | -1.093 | 18.5
- CCc1cc(OC)ncn1 + chlorine, ClCl -> CCc1ncnc(OC)c1Cl + hydrogen chloride, Cl: -1.152 | -1.125 | 19.0
- CCc1cc(OC)ncn1 + chlorine, ClCl -> CCc1cc(OCCl)ncn1 + hydrogen chloride, Cl: -1.248 | -1.219 | 20.6
- CS(=O)C1CCC(C(N)=O)CC1 + methane, C -> CC1CCC(S(C)=O)CC1 + formamide, NC=O: 0.337 | 0.253 | -4.3
- CS(=O)C1CCC(C(N)=O)CC1 + water, O -> CS(=O)C1CCC(C(=O)O)CC1 + ammonia, N: 0.038 | 0.059 | -1.0
- O=S(=O)(CCc1ccccc1)NCCl + methane, C -> CCS(=O)(=O)NCCl + toluene, Cc1ccccc1: 0.196 | 0.022 | -0.4
- O=S(=O)(CCc1ccccc1)NCCl + nitric acid, O[N+](=O)[O-] -> O=[N+]([O-])c1ccccc1CCS(=O)(=O)NCCl + water, O: -1.166 | -1.080 | 18.2
- CSC=NO + hydrogen peroxide, OO -> CS(=O)C=NO + water, O: -1.944 | -1.869 | 31.6
- CSC=NO + chlorine, ClCl -> ON=CSCCl + hydrogen chloride, Cl: -1.130 | -1.105 | 18.7
- CCOc1c(CCc2cnoc2Cl)nnc(C=NO)c1CCO -> C=Cc1c(C=NO)nnc(CCc2cnoc2Cl)c1OCC + water, O: 0.411 | -0.084 | 1.4
- CCOc1c(CCc2cnoc2Cl)nnc(C=NO)c1CCO + chlorine, ClCl -> OCCc1c(C=NO)nnc(CCc2cnoc2Cl)c1OCCCl + hydrogen chloride, Cl: -1.126 | -1.097 | 18.5